**Calculated conformers (isolated molecules, atoms numbered as in the SMILES, hydrogens last, ±0.1 kcal/mol)**

CSC[C@@](N)(O)Br:

conformer: shape | relative energy (kcal/mol)
1: C1-S2-C3-C4 -96°; S2-C3-C4-N5 -164°; C3-C4-N5-H13 -65°; C3-C4-O6-H15 43° | 0.00
2: C1-S2-C3-C4 -83°; S2-C3-C4-N5 -56°; C3-C4-N5-H13 -72°; C3-C4-O6-H15 -167° | 1.27
3: C1-S2-C3-C4 -93°; S2-C3-C4-N5 -167°; C3-C4-N5-H13 72°; C3-C4-O6-H15 44° | 2.30
4: C1-S2-C3-C4 94°; S2-C3-C4-N5 50°; C3-C4-N5-H13 -170°; C3-C4-O6-H15 -97° | 2.74
5: C1-S2-C3-C4 103°; S2-C3-C4-N5 -53°; C3-C4-N5-H13 -70°; C3-C4-O6-H15 -166° | 3.33

O=C(O)c1ccc2ccc([N+](=O)[O-])nc2c1:

1: O1-C2-O3-H17 0°; O1-C2-C4-C5 0°; C9-C10-N11-O12 0° | 0.00
2: O1-C2-O3-H17 0°; O1-C2-C4-C5 180°; C9-C10-N11-O12 -179° | 0.61
3: O1-C2-O3-H17 -174°; O1-C2-C4-C5 18°; C9-C10-N11-O12 179° | 5.99
4: O1-C2-O3-H17 -172°; O1-C2-C4-C5 -155°; C9-C10-N11-O12 3° | 7.57